Computed enthalpies of homolysis (gas phase, 298.15 K, ±0.02 eV):

CSCSSCc1ccc(F)cc1

bond: radicals formed; enthalpy of homolysis (eV)
C-F: CSCSSCc1cc[c]cc1 + fluorine atom, [F]; 5.483
C-H: CSCSSCc1c[c]c(F)cc1 + hydrogen atom, [H]; 4.994
C-H: CSCSSCc1[c]cc(F)cc1 + hydrogen atom, [H]; 4.921
C-C: [CH2]SSCSC + Fc1cc[c]cc1; 4.348
C-H: [CH2]SCSSCc1ccc(F)cc1 + hydrogen atom, [H]; 4.105
C-H: CS[CH]SSCc1ccc(F)cc1 + hydrogen atom, [H]; 3.928
C-H: CSCSS[CH]c1ccc(F)cc1 + hydrogen atom, [H]; 3.755
C-S: methyl radical, [CH3] + Fc1ccc(CSSC[S])cc1; 3.261
C-S: C[S] + [CH2]SSCc1ccc(F)cc1; 2.990
S-S: CSC[S] + Fc1ccc(C[S])cc1; 2.967
C-S: [CH2]SC + Fc1ccc(CS[S])cc1; 2.329
C-S: CSCS[S] + [CH2]c1ccc(F)cc1; 2.154

CCCCN(C)C

C-H: [CH2]CCCN(C)C + hydrogen atom, [H]; 4.390
C-H: C[CH]CCN(C)C + hydrogen atom, [H]; 4.272
C-H: CC[CH]CN(C)C + hydrogen atom, [H]; 4.271
C-H: [CH2]N(C)CCCC + hydrogen atom, [H]; 4.001
C-H: CCC[CH]N(C)C + hydrogen atom, [H]; 3.991
C-C: methyl radical, [CH3] + [CH2]CCN(C)C; 3.868
C-C: ethyl radical, [CH2]C + [CH2]CN(C)C; 3.821
C-C: [CH2]CC + [CH2]N(C)C; 3.494
C-N: [CH2]CCC + C[N]C; 3.423
C-N: CCCC[N]C + methyl radical, [CH3]; 3.369